Car of single atoms of C and O, C14O12, calculated

Start (Å):
C (-4.66, -0.05, 0.05); C (-3.24, -0.08, 0.02); O (-1.92, 0.01, -0.02); O (-0.56, 0.01, 0.02); C (0.72, 0.05, -0.06); O (2.17, -0.05, 0.10); C (3.49, 0.04, 0.08); C (4.64, 0.40, -0.12); O (4.65, 1.57, 0.03); C (3.51, 1.83, 0.17); C (2.37, 1.98, 0.04); O (1.67, 3.30, -0.07); O (0.57, 3.73, -0.18); C (-0.89, 3.70, 0.04); O (-2.04, 3.44, -0.01); O (-2.55, 2.30, 0.05); C (-3.73, 1.88, -0.01); O (-4.57, 1.35, -0.08); C (-1.42, -1.33, 0.06); O (-4.07, -1.35, -0.02); O (-3.45, -2.54, 0.01); C (-2.14, -2.46, -0.06); C (4.07, -1.47, 0.05); C (1.47, -1.38, 0.03); O (2.06, -2.48, -0.02); C (3.50, -2.49, 0.02)

Relaxed: C8O5, C4O3 and 2 CO2 (carbon dioxide)
Energy released: 1532 kcal/mol, ±2%

Relaxed positions (Å):
C -5.09 -1.82 -0.03
C -5.44 -3.05 -0.01
O -3.54 -3.37 1.05
O -0.80 -2.82 0.15
C -0.42 -2.10 -0.70
O -0.39 0.30 -0.77
C 3.74 2.32 -0.97
C 4.42 3.31 -1.03
O 5.15 4.39 -1.19
C 5.35 5.12 -0.07
C 6.04 6.26 -0.10
O 6.56 7.25 0.24
O 2.12 5.32 -0.12
C 1.97 4.52 0.70
O 1.82 3.72 1.53
O -2.58 -0.39 1.26
C -3.12 0.42 0.63
O -3.64 1.25 0.01
C -3.66 -4.53 1.17
O -5.74 -4.30 0.03
O -5.16 -6.42 0.65
C -4.90 -5.28 0.62
C 2.96 1.20 -0.86
C 0.19 -0.72 -0.65
O 1.56 -0.89 -0.65
C 2.27 0.22 -0.76

Heated to 2200 K, 1.5 ps at each temperature: C3O2, C3, 2 CO2 (carbon dioxide) and 6 CO

* * *

Cube of single atoms of F and Li, Li6F12

Start (Å):
F 1.59 -0.00 0.05
F 3.20 -0.01 -0.04
Li 3.41 1.45 -0.09
Li 3.40 3.00 -0.02
F 2.12 3.37 0.09
F 0.49 3.38 0.04
F 0.02 2.16 0.01
F -0.06 0.06 2.44
Li 2.21 -0.09 3.34
F 3.40 0.41 3.35
Li 3.41 2.11 3.27
F 3.05 3.34 3.32
F 1.53 3.42 3.30
Li 0.07 3.20 3.50
Li -0.06 1.59 3.32
F 3.47 0.02 1.70
F 3.33 3.43 1.74
F 0.04 3.41 1.63

Relaxed: Li6F12
Energy released: 31.1 eV, ±2%

Heated to 2200 K, 1.5 ps at each temperature: Li6F6, 2 F2 and 2 F

* * *

Pair of linked rings of single atoms of Br and K, K9Br15

Start (Å):
Br 6.59 -0.04 0.03
Br 5.54 3.23 0.02
Br 3.18 5.38 -0.02
K 0.10 6.35 0.04
Br -3.38 5.86 0.04
Br -5.50 3.08 -0.10
Br -6.22 0.01 0.04
K -5.48 -3.17 -0.07
Br -3.28 -5.64 -0.08
Br -0.05 -6.38 0.02
K 3.13 -5.41 0.02
K 5.45 -3.14 0.02
Br 13.21 -0.08 0.03
K 12.02 0.07 3.28
Br 9.77 0.02 5.46
Br 6.64 0.03 6.23
K 3.27 -0.05 5.75
Br 1.14 -0.06 3.13
Br 0.40 0.04 0.06
Br 1.10 0.06 -3.17
K 3.37 0.10 -5.72
K 6.63 -0.08 -6.29
K 9.74 -0.04 -5.27
Br 12.07 -0.07 -3.21

Relaxed: K9Br15
Energy released: 550 kcal/mol, ±2%

Heated to 2200 K, 1.5 ps at each temperature: K9Br13 and Br2

* * *

Pair of linked rings of single atoms of S, S24

Start (Å):
S 3.71 0.01 -0.07
S 3.09 1.78 0.01
S 1.75 3.06 -0.07
S 0.06 3.50 -0.08
S -1.89 3.24 -0.01
S -3.16 1.64 0.04
S -3.52 -0.03 -0.07
S -3.14 -1.76 -0.01
S -1.92 -3.22 0.01
S 0.07 -3.48 -0.04
S 1.72 -2.96 -0.17
S 3.19 -1.85 0.02
S 7.48 0.08 -0.06
S 6.83 -0.07 1.87
S 5.51 -0.02 3.21
S 3.74 -0.05 3.56
S 1.91 0.02 3.22
S 0.60 0.01 1.91
S 0.24 0.05 0.06
S 0.66 0.03 -1.71
S 1.87 -0.01 -3.29
S 3.72 -0.04 -3.62
S 5.51 0.12 -2.97
S 6.68 -0.06 -1.74

Relaxed: S7, S4, 3 S3 and 2 S2
Energy released: 28.8 eV, ±2%

Heated to 2200 K, 1.5 ps at each temperature: S5, 3 S3 and 5 S2

* * *

Stick-man of single atoms of C and H, C12H6

Start (Å):
C 1.25 -0.08 -0.06
C 0.53 0.96 0.04
C -0.63 1.01 -0.02
C -1.20 -0.02 0.06
H 0.57 -1.09 0.07
H -0.09 -2.35 0.02
H -0.01 -3.49 -0.01
H -0.02 -4.74 0.02
C -2.81 -0.29 0.09
H -1.94 -0.87 -0.00
C 1.80 -1.77 0.05
C 2.77 -1.33 -0.01
C -1.93 -8.04 0.05
C -1.33 -7.08 0.01
C -0.78 -6.30 -0.11
C 0.84 -6.18 -0.02
H 1.33 -7.10 0.01
C 1.98 -8.03 0.01

Relaxed: C7H2, C5H2 and H2
Energy released: 953 kcal/mol, ±2%

* * *

Table of single atoms of Mg and O, Mg11O11

Start (Å):
O (-4.22, -2.71, 0.02); Mg (-2.10, -2.77, -0.03); O (-0.13, -2.73, -0.01); Mg (1.75, -2.76, 0.05); O (3.83, -2.76, -0.00); Mg (4.21, -1.24, 0.01); O (4.23, 0.77, 0.05); Mg (4.19, 2.74, -0.01); O (2.14, 2.84, -0.06); Mg (0.23, 2.78, -0.01); O (-1.71, 2.69, 0.08); Mg (-3.78, 2.71, -0.08); O (-4.26, 1.16, -0.09); Mg (-4.14, -0.89, -0.04); O (-4.11, -2.71, -2.13); Mg (-4.14, -2.83, -4.11); O (-4.07, 2.72, -1.98); Mg (-4.06, 2.77, -4.21); O (4.20, -2.88, -2.11); Mg (4.16, -2.78, -4.13); O (4.13, 2.63, -2.15); Mg (4.06, 2.82, -4.19)

Relaxed: Mg11O11
Energy released: 2667 kJ/mol, ±2%

Relaxed positions (Å):
O (-2.83, -2.51, 1.40); Mg (-1.90, -3.25, -0.25); O (-0.20, -3.81, -0.45); Mg (1.47, -3.13, -0.46); O (3.02, -2.89, 0.80); Mg (3.58, -1.19, 0.15); O (3.74, 0.58, -0.41); Mg (3.14, 2.36, -0.56); O (1.89, 3.61, -0.14); Mg (0.69, 3.12, -1.43); O (-1.05, 2.86, -2.11); Mg (-2.59, 1.93, -1.53); O (-3.44, 0.63, -0.50); Mg (-3.44, -0.97, 0.44); O (-3.18, -2.11, -1.11); Mg (-3.26, -0.55, -2.15); O (-2.66, 0.87, -3.21); Mg (-1.18, 1.86, -3.76); O (2.42, -1.72, -1.32); Mg (2.54, 0.06, -1.87); O (2.04, 1.81, -2.42); Mg (1.60, 2.01, -4.25)